**Reaction enthalpies from bond strengths (calculated, isolated molecules, 298.15 K, bond dissociation enthalpies in kJ/mol, ±2 kJ/mol)**

FC(F)c1ccsn1 + C (methane) → CC(F)F + c1cnsc1: ΔH 4 kJ/mol
  broken: C-C in FC(F)c1ccsn1 436, C-H in C (methane) 438
  formed: C-C in CC(F)F 406, C-H in c1cnsc1 464